# Conformers of C=CC[C@H]1C(=O)NC(=O)[C@@H]1[C@H]1CO1, calculated (gas phase, atoms numbered as in the SMILES, hydrogens last, machine-learned potential, ±0.004 eV)

conformer: shape | ΔE (eV)
1: C1-C2-C3-C4 -116°; C2-C3-C4-C5 -60°; C8-C10-C11-C12 -152° | 0.000
2: C1-C2-C3-C4 -116°; C2-C3-C4-C5 177°; C8-C10-C11-C12 -151° | 0.038
3: C1-C2-C3-C4 119°; C2-C3-C4-C5 74°; C8-C10-C11-C12 -149° | 0.058
4: C1-C2-C3-C4 122°; C2-C3-C4-C5 179°; C8-C10-C11-C12 97° | 0.063
5: C1-C2-C3-C4 99°; C2-C3-C4-C5 -64°; C8-C10-C11-C12 96° | 0.064